Calculated positions (bohr), relaxed molecules. Atoms in no particular order

H1: at (-2.853, 1.212, 0.784)
H2: at (-1.739, 6.566, -3.589)
H3: at (1.514, -5.606, 5.266)
H4: at (4.558, -6.774, 4.067)
C5: at (0.625, -0.476, -0.302)
H6: at (-0.539, 5.210, 1.683)
H7: at (-1.210, -2.738, 2.408)
C8: at (-2.295, 5.117, -2.244)
H9: at (3.990, -4.240, 0.111)
H10: at (-4.113, 5.622, -1.421)
C11: at (2.378, -4.469, 1.356)
C12: at (-1.271, 1.582, -0.487)
H13: at (-0.824, 2.028, -4.563)
C14: at (2.722, -5.974, 3.653)
H15: at (-4.037, 1.488, -3.763)
H16: at (1.557, 4.563, -0.855)
H17: at (2.284, -0.293, -1.503)
C18: at (0.435, -2.489, 1.207)
O19: at (1.469, -7.024, 1.511)
C20: at (-0.378, 4.358, -0.180)
C21: at (-2.276, 2.338, -3.133)

Bonds of each atom but hydrogen, with their lengths:
C5: C12 2.804, H17 2.056, C18 2.523
C8: H2 2.054, H10 2.059, C20 2.917, C21 2.918
C11: H9 2.050, C14 2.768, C18 2.778, O19 2.716
C12: H1 2.063, C5 2.804, C20 2.932, C21 2.930
C14: H3 2.049, H4 2.045, C11 2.768, O19 2.695
C18: C5 2.523, H7 2.052, C11 2.778
O19: C11 2.716, C14 2.695
C20: H6 2.055, C8 2.917, C12 2.932, H16 2.060
C21: C8 2.918, C12 2.930, H13 2.061, H15 2.054

Double bond: C5=C18

SMILES: C(=C\[C@H]1CO1)/C1CCC1

Atoms in the order of the SMILES: C5, C18, C11, C14, O19, C12, C21, C8, C20


H1: at (-3.039, -0.095, -1.144)
C2: at (2.423, -3.508, -2.719)
C3: at (2.094, -3.525, -0.099)
C4: at (1.238, -1.647, -4.408)
H5: at (-7.682, 3.219, 5.561)
H6: at (-0.081, 1.902, -5.410)
C7: at (5.029, -7.190, -2.145)
H8: at (4.222, -5.541, -5.755)
H9: at (6.204, -8.676, -2.917)
C10: at (-0.578, 2.860, 0.134)
C11: at (-4.744, 2.013, 1.850)
C12: at (1.594, 2.252, -1.628)
H13: at (-6.462, 0.903, 1.825)
H14: at (1.346, 5.982, 1.864)
H15: at (0.692, -2.369, -6.245)
N16: at (4.743, -7.196, 0.365)
H17: at (3.034, -5.414, 3.360)
C18: at (-2.803, 1.456, 0.168)
C19: at (3.282, -5.380, 1.329)
C20: at (0.846, 0.812, -3.944)
C21: at (3.917, -5.428, -3.736)
H22: at (-2.069, 6.990, 4.835)
C23: at (-0.360, 4.852, 1.849)
H24: at (3.052, 1.215, -0.599)
C25: at (-2.281, 5.423, 3.537)
H26: at (-5.961, 5.554, 6.751)
N27: at (-6.501, 4.655, 5.164)
C28: at (-4.507, 4.003, 3.560)
H29: at (0.888, -2.160, 0.823)
H30: at (2.453, 4.032, -2.224)

Bonds of each atom but hydrogen, with their lengths:
C2: C3 2.641, C4 2.779, C21 2.637
C3: C2 2.641, C19 2.625, H29 2.042
C4: C2 2.779, H15 2.048, C20 2.533
C7: H9 2.046, N16 2.526, C21 2.622
C10: C12 2.862, C18 2.631, C23 2.638
C11: H13 2.046, C18 2.628, C28 2.634
C12: C10 2.862, C20 2.828, H24 2.064, H30 2.064
N16: C7 2.526, C19 2.522
C18: H1 2.045, C10 2.631, C11 2.628
C19: C3 2.625, N16 2.522, H17 2.046
C20: C4 2.533, H6 2.049, C12 2.828
C21: C2 2.637, C7 2.622, H8 2.045
C23: C10 2.638, H14 2.046, C25 2.620
C25: H22 2.046, C23 2.620, C28 2.640
N27: H5 1.901, H26 1.902, C28 2.641
C28: C11 2.634, C25 2.640, N27 2.641

Double bond: C4=C20
Aromatic bonds: C2:C3, C2:C21, C3:C19, C7:N16, C7:C21, C10:C18, C10:C23, C11:C18, C11:C28, N16:C19, C23:C25, C25:C28

SMILES: Nc1ccc(C/C=C\c2ccncc2)cc1

Atoms in the order of the SMILES: N27, C28, C25, C23, C10, C12, C20, C4, C2, C3, C19, N16, C7, C21, C18, C11